# Electron affinities of radicals (calculated, isolated molecules, 298.15 K, ±0.5 kcal/mol)

radical	anion	electron affinity (kcal/mol)
CN(C)CCC[CH]C(N)=O	CN(C)CCC[CH-]C(N)=O	33.6
COC1[CH]C(=O)N(C(C)C)CC1	COC1[CH-]C(=O)N(C(C)C)CC1	41.8
C=C(C)C=CC([CH]C#N)C=O	C=C(C)C=CC(C=O)[CH-]C#N	48.5
CC(=O)NC1C[C](S)C(=O)O1	CC(=O)NC1C[C-](S)C(=O)O1	49.8
[CH2]C(=O)NC1CC(S)C(=O)O1	[CH2-]C(=O)NC1CC(S)C(=O)O1	51.3
[CH2]C(=O)Oc1ccccn1	[CH2-]C(=O)Oc1ccccn1	52.9
C=C(C)C=C[C](C=O)CC#N	C=C(C)C=C[C-](C=O)CC#N	54.3
CN(C)CCCCC([NH])=O	CN(C)CCCCC([NH-])=O	65.7
CC(=O)NC1CC([S])C(=O)O1	CC(=O)NC1CC([S-])C(=O)O1	74.6
CC(=O)[N]C1CC(S)C(=O)O1	CC(=O)[N-]C1CC(S)C(=O)O1	81.8